## Isomers, computed (isolated molecules, 298.15 K, machine-learned potential, ±0.011 eV)

### C9H12O2

{"isomer": "C=CO[C@@H](C=C)/C=C\\C(C)=O", "delta_h_relative_to_the_lowest_isomer_listed_ev": 0.014}
{"isomer": "C=CO[C@@H](C=C)/C=C/C(C)=O", "delta_h_relative_to_the_lowest_isomer_listed_ev": 0.000}

### C12H17N7

{"isomer": "N[C@@H](N[C@@H]1CCCCN1)c1ccnc2cnnnc12", "delta_h_relative_to_the_lowest_isomer_listed_ev": 0.040}
{"isomer": "N[C@@H](N[C@H]1CCCCN1)c1ccnc2cnnnc12", "delta_h_relative_to_the_lowest_isomer_listed_ev": 0.000}